# Conformers, computed (isolated molecules, atoms numbered as in the SMILES, hydrogens last, machine-learned potential, ±0.1 kcal/mol)

## C#CCC(=O)/C=C(/O)P(C)C

| conformer | shape | energy above the lowest (kcal/mol) |
| --- | --- | --- |
| 1 | C2-C3-C4-O5 -138°; C3-C4-C6-C7 167°; C6-C7-O8-H16 -178°; C6-C7-P9-C10 79° | 0.00 |
| 2 | C2-C3-C4-O5 143°; C3-C4-C6-C7 172°; C6-C7-O8-H16 -178°; C6-C7-P9-C10 180° | 0.20 |
| 3 | C2-C3-C4-O5 130°; C3-C4-C6-C7 -179°; C6-C7-O8-H16 179°; C6-C7-P9-C10 55° | 1.98 |
| 4 | C2-C3-C4-O5 -137°; C3-C4-C6-C7 178°; C6-C7-O8-H16 -179°; C6-C7-P9-C10 -55° | 1.99 |
| 5 | C2-C3-C4-O5 119°; C3-C4-C6-C7 -17°; C6-C7-O8-H16 -2°; C6-C7-P9-C10 -134° | 2.07 |

## C#CCC(=O)/C=C(/O)[N+](=O)[O-]

| conformer | shape | energy above the lowest (kcal/mol) |
| --- | --- | --- |
| 1 | C2-C3-C4-O5 174°; C3-C4-C6-C7 -65°; C6-C7-O8-H16 -178°; C6-C7-N9-O10 -7°; hydrogen bond O8-H···O11 1.92 Å | 0.00 |
| 2 | C2-C3-C4-O5 125°; C3-C4-C6-C7 -87°; C6-C7-O8-H16 178°; C6-C7-N9-O10 2°; hydrogen bond O8-H···O11 1.92 Å | 0.59 |
| 3 | C2-C3-C4-O5 129°; C3-C4-C6-C7 -87°; C6-C7-O8-H16 178°; C6-C7-N9-O10 -178°; hydrogen bond O8-H···O10 1.92 Å | 0.60 |
| 4 | C2-C3-C4-O5 121°; C3-C4-C6-C7 -88°; C6-C7-O8-H16 178°; C6-C7-N9-O10 2°; hydrogen bond O8-H···O11 1.92 Å | 0.60 |

## C#CCC(=O)/C=C(\O)[N+](=O)[O-]

| conformer | shape | energy above the lowest (kcal/mol) |
| --- | --- | --- |
| 1 | C2-C3-C4-O5 162°; C3-C4-C6-C7 -178°; C6-C7-O8-H16 0°; C6-C7-N9-O10 -180°; hydrogen bond O8-H···O5 1.64 Å | 0.00 |
| 2 | C2-C3-C4-O5 2°; C3-C4-C6-C7 -180°; C6-C7-O8-H16 0°; C6-C7-N9-O10 -1°; hydrogen bond O8-H···O5 1.66 Å | 1.01 |
| 3 | C2-C3-C4-O5 116°; C3-C4-C6-C7 -16°; C6-C7-O8-H16 178°; C6-C7-N9-O10 1°; hydrogen bond O8-H···O11 1.88 Å | 4.86 |

## C#CCC(=O)/C=C(/O)c1ccncc1

| conformer | shape | energy above the lowest (kcal/mol) |
| --- | --- | --- |
| 1 | C2-C3-C4-O5 134°; C3-C4-C6-C7 -179°; C6-C7-O8-H19 172°; C6-C7-C9-C10 128° | 0.00 |
| 2 | C2-C3-C4-O5 132°; C3-C4-C6-C7 -177°; C6-C7-O8-H19 -173°; C6-C7-C9-C10 -127° | 0.20 |
| 3 | C2-C3-C4-O5 146°; C3-C4-C6-C7 -180°; C6-C7-O8-H19 4°; C6-C7-C9-C10 -137° | 0.21 |

## C#CCC(=O)/C=C(\O)c1ccncc1

| conformer | shape | energy above the lowest (kcal/mol) |
| --- | --- | --- |
| 1 | C2-C3-C4-O5 174°; C3-C4-C6-C7 -180°; C6-C7-O8-H19 0°; C6-C7-C9-C10 11°; hydrogen bond O8-H···O5 1.62 Å | 0.00 |
| 2 | C2-C3-C4-O5 171°; C3-C4-C6-C7 -179°; C6-C7-O8-H19 0°; C6-C7-C9-C10 177°; hydrogen bond O8-H···O5 1.62 Å | 0.02 |
| 3 | C2-C3-C4-O5 -7°; C3-C4-C6-C7 180°; C6-C7-O8-H19 0°; C6-C7-C9-C10 166°; hydrogen bond O8-H···O5 1.65 Å | 1.59 |

## C#CC/C(O)=C/C(=O)CC#CC

| conformer | shape | energy above the lowest (kcal/mol) |
| --- | --- | --- |
| 1 | C2-C3-C4-O5 -178°; C3-C4-O5-H16 -180°; C4-C6-C7-O8 0°; C6-C7-C9-C10 20°; hydrogen bond O5-H···O8 1.64 Å | 0.00 |
| 2 | C2-C3-C4-O5 180°; C3-C4-O5-H16 180°; C4-C6-C7-O8 0°; C6-C7-C9-C10 20°; hydrogen bond O5-H···O8 1.64 Å | 0.01 |
| 3 | C2-C3-C4-O5 65°; C3-C4-O5-H16 180°; C4-C6-C7-O8 0°; C6-C7-C9-C10 17°; hydrogen bond O5-H···O8 1.65 Å | 1.66 |
| 4 | C2-C3-C4-O5 -69°; C3-C4-O5-H16 179°; C4-C6-C7-O8 -1°; C6-C7-C9-C10 30°; hydrogen bond O5-H···O8 1.65 Å | 1.68 |
| 5 | C2-C3-C4-O5 -63°; C3-C4-O5-H16 180°; C4-C6-C7-O8 0°; C6-C7-C9-C10 32°; hydrogen bond O5-H···O8 1.65 Å | 1.71 |